Vibrations (calculated, gas phase, harmonic)

**CC(=O)c1ccc(CCl)cc1, C9H9ClO**

Vibrational wavenumbers, cm⁻¹: 23, 55, 64, 156, 175, 190, 293, 328, 366, 410, 455, 500, 580, 597, 644, 685, 721, 763, 837, 852, 867, 924, 971, 976, 1002, 1038, 1048, 1097, 1127, 1171, 1200, 1244, 1295, 1300, 1334, 1345, 1395, 1446, 1478, 1488, 1497, 1549, 1622, 1660, 1747, 3048, 3099, 3119, 3163, 3168, 3181, 3181, 3205, 3212
Zero-point energy: 4.271 eV
Entropy at 298.15 K (vibrations below 60 cm^-1 counted as 60): 429.2 J/(mol K)
Rotational constants (GHz): 2.772, 0.418, 0.389

**Cc1cc(Br)c2cncnc2c1C(=O)O, C10H7BrN2O2**

Vibrational wavenumbers, cm⁻¹: 32, 57, 119, 134, 161, 222, 227, 233, 278, 312, 340, 397, 400, 448, 452, 535, 561, 575, 609, 656, 671, 764, 770, 785, 838, 900, 906, 931, 954, 974, 1015, 1047, 1055, 1072, 1138, 1194, 1221, 1267, 1310, 1318, 1385, 1405, 1414, 1422, 1470, 1481, 1484, 1502, 1517, 1595, 1618, 1640, 1801, 3060, 3142, 3144, 3186, 3201, 3204, 3278
Zero-point energy: 4.267 eV
Entropy at 298.15 K (vibrations below 60 cm^-1 counted as 60): 466.0 J/(mol K)
Rotational constants (GHz): 0.737, 0.333, 0.230

**NCc1cnc[nH]1, C4H7N3**

Vibrational wavenumbers, cm⁻¹: 81, 171, 269, 314, 450, 578, 647, 684, 707, 829, 845, 872, 934, 999, 1010, 1066, 1105, 1136, 1184, 1260, 1267, 1310, 1388, 1424, 1452, 1513, 1519, 1626, 1659, 3019, 3061, 3255, 3263, 3502, 3592, 3661
Zero-point energy: 3.202 eV
Entropy at 298.15 K (vibrations below 60 cm^-1 counted as 60): 332.3 J/(mol K)
Rotational constants (GHz): 7.285, 1.968, 1.631